Calculated reaction thermochemistry (gas phase, 298.15 K, ±0.7 kcal/mol)

{"reaction": "CC(C)(C)CNC(=O)CC(F)(F)F + methane, C -> ethane, CC + CC(C)CNC(=O)CC(F)(F)F", "type": "exchange of groups with methane", "reaction_enthalpy_kcal_per_mol": 5.5, "gibbs_energy_of_reaction_kcal_per_mol": 3.8}
{"reaction": "CC(C)(C)CNC(=O)CC(F)(F)F + chlorine, ClCl -> CC(C)(CCl)CNC(=O)CC(F)(F)F + hydrogen chloride, Cl", "type": "chlorination of a saturated carbon", "reaction_enthalpy_kcal_per_mol": -28.4, "gibbs_energy_of_reaction_kcal_per_mol": -27.6}
{"reaction": "CC(C)(C)CNC(=O)CC(F)(F)F + water, O -> CC(C)(C)CN + O=C(O)CC(F)(F)F", "type": "hydrolysis of the C(=O)-N bond", "reaction_enthalpy_kcal_per_mol": 9.6, "gibbs_energy_of_reaction_kcal_per_mol": 7.5}
{"reaction": "CC(C)(C)CNC(=O)CC(F)(F)F + methane, C -> CC(C)(C)CNC=O + CCC(F)(F)F", "type": "exchange of groups with methane", "reaction_enthalpy_kcal_per_mol": 5.4, "gibbs_energy_of_reaction_kcal_per_mol": 2.5}
{"reaction": "CC(C)(C)CNC(=O)CC(N)=O + chlorine, ClCl -> CC(C)(C)C(Cl)NC(=O)CC(N)=O + hydrogen chloride, Cl", "type": "chlorination of a saturated carbon", "reaction_enthalpy_kcal_per_mol": -30.5, "gibbs_energy_of_reaction_kcal_per_mol": -30.1}
{"reaction": "CC(C)(C)CNC(=O)CC(N)=O + methane, C -> CC(C)(C)CNC=O + CCC(N)=O", "type": "exchange of groups with methane", "reaction_enthalpy_kcal_per_mol": 11.1, "gibbs_energy_of_reaction_kcal_per_mol": 7.2}
{"reaction": "CC(C)(C)CNC(=O)CC(N)=O + water, O -> CC(C)(C)CN + NC(=O)CC(=O)O", "type": "hydrolysis of the C(=O)-N bond", "reaction_enthalpy_kcal_per_mol": 9.6, "gibbs_energy_of_reaction_kcal_per_mol": 7.4}
{"reaction": "CC(C)(C)CNC(=O)CC(N)=O + water, O -> CC(C)(C)CNC(=O)CC(=O)O + ammonia, N", "type": "hydrolysis of the C(=O)-N bond", "reaction_enthalpy_kcal_per_mol": 2.7, "gibbs_energy_of_reaction_kcal_per_mol": 3.0}
{"reaction": "CC(C)(C)CNC(=O)CC1CC1 + methane, C -> neopentane, CC(C)(C)C + CNC(=O)CC1CC1", "type": "exchange of groups with methane", "reaction_enthalpy_kcal_per_mol": 5.1, "gibbs_energy_of_reaction_kcal_per_mol": 3.3}
{"reaction": "CC(C)(C)CNC(=O)CC1CC1 + chlorine, ClCl -> CC(C)(CCl)CNC(=O)CC1CC1 + hydrogen chloride, Cl", "type": "chlorination of a saturated carbon", "reaction_enthalpy_kcal_per_mol": -28.4, "gibbs_energy_of_reaction_kcal_per_mol": -27.2}
{"reaction": "CC(C)(C)CNC(=O)CC1CC1 + hydrogen, [H][H] -> CCCCC(=O)NCC(C)(C)C", "type": "opening of the three-membered ring with hydrogen", "reaction_enthalpy_kcal_per_mol": -36.3, "gibbs_energy_of_reaction_kcal_per_mol": -28.5}
{"reaction": "CC(C)(C)CNC(=O)CC1CC1 + hydrogen, [H][H] -> CC(C)CC(=O)NCC(C)(C)C", "type": "opening of the three-membered ring with hydrogen", "reaction_enthalpy_kcal_per_mol": -38.0, "gibbs_energy_of_reaction_kcal_per_mol": -30.0}
{"reaction": "CC(C)(C)CNC(=O)CCO + chlorine, ClCl -> CC(C)(C)C(Cl)NC(=O)CCO + hydrogen chloride, Cl", "type": "chlorination of a saturated carbon", "reaction_enthalpy_kcal_per_mol": -30.5, "gibbs_energy_of_reaction_kcal_per_mol": -29.9}
{"reaction": "CC(C)(C)CNC(=O)CCO -> CC(C)(C)CNC(=O)CC=O + hydrogen, [H][H]", "type": "loss of hydrogen from the alcohol", "reaction_enthalpy_kcal_per_mol": 19.4, "gibbs_energy_of_reaction_kcal_per_mol": 10.3}
{"reaction": "CC(C)(C)CNC(=O)CCO + chlorine, ClCl -> CC(C)(CCl)CNC(=O)CCO + hydrogen chloride, Cl", "type": "chlorination of a saturated carbon", "reaction_enthalpy_kcal_per_mol": -28.6, "gibbs_energy_of_reaction_kcal_per_mol": -27.8}
{"reaction": "CC(C)(C)CNC(=O)CCO + water, O -> CC(C)(C)CN + O=C(O)CCO", "type": "hydrolysis of the C(=O)-N bond", "reaction_enthalpy_kcal_per_mol": 7.9, "gibbs_energy_of_reaction_kcal_per_mol": 6.1}